# Conformers (computed, gas phase, atoms numbered as in the SMILES, hydrogens last, ±0.004 eV)

## O=C1OC[C@@H](c2ccncc2)[C@@H]1[N+](=O)[O-]

conformer	shape	ΔE (eV)
1	C4-C5-C6-C7 -126°; C5-C12-N13-O14 140°	0.000
2	C4-C5-C6-C7 -143°; C5-C12-N13-O14 -53°	0.012

## O=C1OC[C@@H](c2ccncc2)[C@H]1[N+](=O)[O-]

conformer	shape	ΔE (eV)
1	C4-C5-C6-C7 -3°; C5-C12-N13-O14 61°	0.000
2	C4-C5-C6-C7 29°; C5-C12-N13-O14 87°	0.058

## Cc1cc(C)n(/C=C(/CCO)C(=O)O[C@@H]2CCCNCO2)n1

conformer	shape	ΔE (eV)
1	C4-N6-C7-C8 -164°; C7-C8-C9-C10 -119°; C8-C9-C10-O11 57°; C9-C10-O11-H35 -69°; C7-C8-C12-O13 -115°	0.000
2	C4-N6-C7-C8 150°; C7-C8-C9-C10 137°; C8-C9-C10-O11 111°; C9-C10-O11-H35 -64°; C7-C8-C12-O13 -53°; hydrogen bond O11-H···N19 2.05 Å	0.029
3	C4-N6-C7-C8 145°; C7-C8-C9-C10 111°; C8-C9-C10-O11 -67°; C9-C10-O11-H35 -71°; C7-C8-C12-O13 131°	0.049
4	C4-N6-C7-C8 49°; C7-C8-C9-C10 -113°; C8-C9-C10-O11 65°; C9-C10-O11-H35 -175°; C7-C8-C12-O13 -158°	0.051
5	C4-N6-C7-C8 159°; C7-C8-C9-C10 122°; C8-C9-C10-O11 -180°; C9-C10-O11-H35 -174°; C7-C8-C12-O13 122°	0.058